Calculated bond strengths of NC(Cc1ccccc1)C(=O)NCS (isolated molecules, 298.15 K, from a machine-learned potential, ±0.03 eV)

bond  radicals formed                                    bond dissociation enthalpy (eV)
C-N   amino radical, [NH2] + O=C([CH]Cc1ccccc1)NCS       3.626
C-C   N[CH]C(=O)NCS + benzyl radical, [CH2]c1ccccc1      2.885
C-C   [CH2]C(N)C(=O)NCS + phenyl radical, [c]1ccccc1     4.548
C-C   N[CH]Cc1ccccc1 + O=[C]NCS                          3.682
C-N   NC([C]=O)Cc1ccccc1 + [NH]CS                        4.284
C-N   [NH]C(=O)C(N)Cc1ccccc1 + [CH2]S                    4.064
C-S   [CH2]NC(=O)C(N)Cc1ccccc1 + sulfanyl radical, [SH]  2.959
N-H   [NH]C(Cc1ccccc1)C(=O)NCS + hydrogen atom, [H]      4.368
C-H   N[C](Cc1ccccc1)C(=O)NCS + hydrogen atom, [H]       3.671
C-H   NC([CH]c1ccccc1)C(=O)NCS + hydrogen atom, [H]      3.936
C-H   NC(Cc1[c]cccc1)C(=O)NCS + hydrogen atom, [H]       4.882
C-H   NC(Cc1c[c]ccc1)C(=O)NCS + hydrogen atom, [H]       4.884
C-H   NC(Cc1cc[c]cc1)C(=O)NCS + hydrogen atom, [H]       4.899
N-H   NC(Cc1ccccc1)C(=O)[N]CS + hydrogen atom, [H]       4.739
C-H   NC(Cc1ccccc1)C(=O)N[CH]S + hydrogen atom, [H]      4.030
S-H   NC(Cc1ccccc1)C(=O)NC[S] + hydrogen atom, [H]       3.817